**Proton affinities (calculated, gas phase, 298.15 K, ±0.5 kcal/mol)**

CC(=O)NC=NOC(=O)CBr:

ion formed,atom,proton affinity (kcal/mol)
CC(=O)NC=[NH+]OC(=O)CBr,N,210.8
CC(=[OH+])NC=NOC(=O)CBr,O,206.3
CC(=O)NC=NOC(=[OH+])CBr,O,201.7

CC(=O)OC=NOC(=O)CCC#N:

ion formed,atom,proton affinity (kcal/mol)
CC(=O)OC=[NH+]OC(=O)CCC#N,N,207.8
CC(=O)OC=NOC(=[OH+])CCC#N,O,198.5
CC(=[OH+])OC=NOC(=O)CCC#N,O,195.2
CC(=O)OC=NOC(=O)CCC#[NH+],N,194.0
CC(=O)OC=N[OH+]C(=O)CCC#N,O,174.5

CC(=O)OC=NOC(=O)Cc1ccncc1:

ion formed,atom,proton affinity (kcal/mol)
CC(=O)OC=NOC(=O)Cc1cc[nH+]cc1,N,226.0
CC(=O)OC=[NH+]OC(=O)Cc1ccncc1,N,209.1
CC(=O)OC=NOC(=[OH+])Cc1ccncc1,O,205.5
CC(=[OH+])OC=NOC(=O)Cc1ccncc1,O,197.1
CC(=O)OC=N[OH+]C(=O)Cc1ccncc1,O,182.3

CC(=O)OC=NOC(C)=O:

ion formed,atom,proton affinity (kcal/mol)
CC(=O)OC=[NH+]OC(C)=O,N,210.8
CC(=O)OC=NOC(C)=[OH+],O,207.0
CC(=O)ON=COC(C)=[OH+],O,198.9

CC(=O)OCC(=O)ON=CC(F)(F)F:

ion formed,atom,proton affinity (kcal/mol)
CC(=[OH+])OCC(=O)ON=CC(F)(F)F,O,196.7
CC(=O)OCC(=[OH+])ON=CC(F)(F)F,O,196.5
CC(=O)OCC(=O)O[NH+]=CC(F)(F)F,N,193.4
CC(=O)[OH+]CC(=O)ON=CC(F)(F)F,O,181.8

CC(=O)OCC(=O)ON=Cc1ccc(C#N)cc1:

ion formed,atom,proton affinity (kcal/mol)
CC(=O)OCC(=O)O[NH+]=Cc1ccc(C#N)cc1,N,206.6
CC(=O)OCC(=[OH+])ON=Cc1ccc(C#N)cc1,O,203.6
CC(=[OH+])OCC(=O)ON=Cc1ccc(C#N)cc1,O,203.0
CC(=O)OCC(=O)ON=Cc1ccc(C#[NH+])cc1,N,194.0

CC(=O)OCC(=O)ON=Cc1ccncc1:

ion formed,atom,proton affinity (kcal/mol)
CC(=O)OCC(=O)ON=Cc1cc[nH+]cc1,N,223.0
CC(=O)OCC(=O)O[NH+]=Cc1ccncc1,N,206.9
CC(=O)OCC(=[OH+])ON=Cc1ccncc1,O,204.2
CC(=[OH+])OCC(=O)ON=Cc1ccncc1,O,203.8

CC(=O)ON=CBr:

ion formed,atom,proton affinity (kcal/mol)
CC(=O)O[NH+]=CBr,N,199.7

CC(=O)ON=CC(C)(C)C:

ion formed,atom,proton affinity (kcal/mol)
CC(=O)O[NH+]=CC(C)(C)C,N,215.0
CC(=[OH+])ON=CC(C)(C)C,O,210.0
CC(=O)[OH+]N=CC(C)(C)C,O,183.4

CC(=O)ON=CC(F)(F)F:

ion formed,atom,proton affinity (kcal/mol)
CC(=O)O[NH+]=CC(F)(F)F,N,193.1

CC(=O)ON=CC(N)=O:

ion formed,atom,proton affinity (kcal/mol)
CC(=O)ON=CC(N)=[OH+],O,206.0
CC(=O)O[NH+]=CC(N)=O,N,202.6
CC(=[OH+])ON=CC(N)=O,O,196.3

CC(=O)ON=CC1CO1:

ion formed,atom,proton affinity (kcal/mol)
CC(=O)O[NH+]=CC1CO1,N,209.1
CC(=[OH+])ON=CC1CO1,O,203.7
CC(=O)[OH+]N=CC1CO1,O,187.4